Vibrations of O=[N+]([O-])C/C(=N/O)c1ccc(F)cc1, C8H7FN2O3, computed (gas phase, harmonic):

Harmonic vibrations (cm^-1): 21, 37, 50, 78, 139, 182, 243, 299, 326, 363, 410, 417, 420, 444, 458, 512, 584, 609, 645, 673, 705, 729, 794, 828, 845, 862, 931, 959, 964, 984, 1033, 1040, 1108, 1125, 1186, 1225, 1276, 1296, 1324, 1332, 1355, 1397, 1410, 1449, 1476, 1554, 1618, 1637, 1657, 1692, 3107, 3172, 3196, 3216, 3222, 3241, 3835
Zero-point energy: 392.9 kJ/mol
Entropy at 298.15 K (vibrations below 60 cm^-1 counted as 60): 462.7 J/(mol K)
Rotational constants (GHz): 0.970, 0.492, 0.374